Distorted molecules, calculated positions (Å) and forces (eV/Å, ±0.009). Atoms in the order of the SMILES, hydrogens last

## O/N=C/Cc1ccc(F)cc1

Energy above the relaxed shape: 0.518 eV

atom x y z Fx Fy Fz
O1 1.300 -2.750 -2.719 0.003 0.016 0.024
N2 1.663 -2.114 -1.522 -0.017 -0.001 -0.013
C3 0.645 -1.950 -0.776 -0.007 -0.008 0.002
C4 0.806 -1.266 0.543 -0.010 -0.005 -0.025
C5 0.046 0.039 0.583 0.008 -0.023 0.020
C6 -0.958 0.263 1.522 0.003 -0.494 0.286
C7 -1.655 1.467 1.556 -0.066 -2.401 1.494
C8 -1.262 2.323 0.630 -3.491 6.252 0.054
F9 -1.994 3.607 0.656 1.236 -2.178 -0.044
C10 -0.340 2.255 -0.318 2.002 -1.071 -1.515
C11 0.342 1.046 -0.337 0.398 -0.221 -0.288
H12 2.137 -2.811 -3.183 0.008 -0.008 -0.003
H13 -0.340 -2.276 -1.104 0.008 -0.001 0.000
H14 1.869 -1.097 0.710 0.007 0.008 0.005
H15 0.443 -1.920 1.337 -0.004 0.005 0.002
H16 -1.199 -0.510 2.240 0.032 -0.038 -0.013
H17 -2.434 1.651 2.280 0.060 0.205 -0.186
H18 -0.120 3.044 -1.022 -0.206 0.019 0.212
H19 1.115 0.880 -1.075 0.033 -0.053 -0.011

Bond to hydrogen, length, relaxed length, force on H away from its neighbour:
O1–H12 0.959 0.959 0.009
C3–H13 1.088 1.088 -0.007
C4–H14 1.089 1.089 0.009
C4–H15 1.091 1.091 0.000
C6–H16 1.082 1.082 0.011
C7–H17 1.079 1.079 -0.133
C10–H18 1.080 1.080 -0.166
C11–H19 1.082 1.082 0.039

## C/C=C\c1cccc(CCO)c1

Energy above the relaxed shape: 0.312 eV

atom x y z Fx Fy Fz
C1 2.686 1.462 0.185 1.279 0.100 0.173
C2 2.926 0.725 -1.110 0.151 0.867 1.205
C3 2.111 -0.170 -1.639 -1.303 -0.702 -0.104
C4 0.755 -0.642 -1.183 1.767 1.822 0.033
C5 0.432 -1.955 -1.349 -1.145 -1.079 -0.200
C6 -0.824 -2.415 -0.967 -0.539 0.007 1.035
C7 -1.708 -1.549 -0.298 0.103 -0.185 -0.600
C8 -1.389 -0.195 -0.129 0.193 -0.445 0.238
C9 -2.339 0.718 0.621 1.178 1.292 -2.291
C10 -2.203 0.659 2.088 0.578 -0.074 0.717
O11 -0.890 1.003 2.522 -1.299 1.096 0.776
C12 -0.146 0.246 -0.600 -0.981 -1.152 0.286
H13 2.348 2.476 0.006 -0.105 0.230 -0.061
H14 1.963 0.979 0.824 -0.173 -0.189 0.077
H15 3.646 1.557 0.757 -0.795 -0.135 -0.482
H16 3.862 0.951 -1.610 -0.096 -0.118 -0.049
H17 2.449 -0.643 -2.527 0.222 -0.458 -0.761
H18 1.108 -2.632 -1.816 0.499 -0.313 -0.243
H19 -1.103 -3.468 -1.049 0.183 0.370 -0.211
H20 -2.685 -1.911 0.015 0.215 0.012 0.033
H21 -3.325 0.474 0.322 -1.160 -0.319 -0.119
H22 -2.158 1.747 0.218 -0.126 -0.591 0.608
H23 -2.442 -0.352 2.388 -0.130 -0.357 0.404
H24 -2.905 1.339 2.562 0.139 0.073 0.146
H25 -0.293 0.412 2.116 0.940 -0.987 -0.687
H26 0.084 1.264 -0.510 0.404 1.232 0.077

Bond to hydrogen, length, relaxed length, force on H away from its neighbour:
C1–H13 1.084 1.092 0.258
C1–H14 1.079 1.087 0.246
C1–H15 1.122 1.089 -0.938
C2–H16 1.085 1.083 -0.085
C3–H17 1.061 1.084 0.911
C5–H18 1.065 1.082 0.622
C6–H19 1.092 1.082 -0.388
C7–H20 1.088 1.083 -0.188
C9–H21 1.059 1.091 1.187
C9–H22 1.120 1.091 -0.782
C10–H23 1.081 1.095 0.475
C10–H24 1.086 1.089 0.020
O11–H25 0.933 0.961 1.526
C12–H26 1.048 1.081 1.293

## COC(=O)C[C@@](O)(OC)C(C)=O

Energy above the relaxed shape: 4.181 eV

atom x y z Fx Fy Fz
C1 -2.338 0.160 -2.869 -3.674 -4.896 -0.550
O2 -1.268 -0.358 -2.183 1.967 0.921 2.070
C3 -0.774 0.436 -1.065 -3.981 0.601 -4.046
O4 -1.372 1.439 -0.715 1.306 -1.682 -0.199
C5 0.456 -0.155 -0.627 2.932 0.169 -0.331
C6 0.243 -0.364 0.856 3.641 -2.927 -1.072
O7 -0.578 -1.445 0.918 -3.815 2.088 4.302
O8 1.447 -0.675 1.587 1.284 -3.065 -2.532
C9 2.001 -2.050 0.889 8.192 7.911 3.722
C10 -0.078 0.779 1.652 -3.401 5.512 3.072
C11 0.760 2.099 1.589 -6.533 -1.185 -2.051
O12 -1.108 0.839 2.365 1.997 -1.597 -1.446
H13 -3.289 0.092 -2.331 0.250 0.134 0.742
H14 -2.301 1.093 -3.191 0.999 4.278 -1.369
H15 -2.651 -0.521 -3.749 1.370 0.893 1.108
H16 1.278 0.571 -0.833 -0.568 -0.196 0.376
H17 0.782 -1.066 -1.234 -1.071 1.022 1.261
H18 -1.136 -1.035 1.800 1.081 -2.197 -2.859
H19 2.621 -1.752 0.015 -1.400 -0.618 0.197
H20 1.365 -2.732 1.017 -5.352 -5.147 -0.223
H21 2.845 -2.274 1.702 -1.682 0.363 -1.667
H22 1.689 1.876 1.458 5.980 -0.743 0.270
H23 0.343 2.811 2.260 0.452 0.210 0.878
H24 0.448 2.447 0.582 0.028 0.147 0.346

Bond to hydrogen, length, relaxed length, force on H away from its neighbour:
C1–H13 1.095 1.087 0.139
C1–H14 0.988 1.086 4.525
C1–H15 1.156 1.082 -1.741
C5–H16 1.116 1.090 -0.615
C5–H17 1.142 1.086 -1.791
O7–H18 1.121 0.971 -3.590
C9–H19 1.112 1.091 -1.101
C9–H20 0.941 1.090 7.315
C9–H21 1.193 1.086 -2.394
C11–H22 0.964 1.089 5.896
C11–H23 1.064 1.085 0.517
C11–H24 1.110 1.089 -0.276

## C[S@@](=O)/C(Cc1ccc(N)cc1)=N\O

Energy above the relaxed shape: 0.475 eV

atom x y z Fx Fy Fz
C1 -1.666 1.224 1.576 -0.624 0.321 -0.429
S2 -0.214 1.939 2.280 2.435 -4.295 2.602
O3 0.496 0.669 3.016 -1.677 3.329 -1.474
C4 0.748 2.057 0.784 -0.078 0.543 -0.447
C5 1.736 1.000 0.399 -0.059 -0.105 0.177
C6 1.029 -0.191 -0.207 -0.033 -0.035 -0.005
C7 0.517 -0.117 -1.501 0.019 0.029 0.015
C8 -0.167 -1.183 -2.065 -0.005 -0.031 0.024
C9 -0.360 -2.360 -1.338 0.000 -0.007 -0.025
N10 -1.100 -3.415 -1.879 0.006 -0.045 0.056
C11 0.146 -2.438 -0.040 0.010 0.056 -0.021
C12 0.830 -1.365 0.517 0.015 0.012 0.000
N13 0.592 3.083 0.044 0.150 0.126 -0.254
O14 -0.430 3.915 0.537 0.035 -0.014 -0.121
H15 -2.054 2.010 0.932 -0.336 -0.128 -0.155
H16 -2.359 1.016 2.388 0.096 0.056 0.022
H17 -1.443 0.319 1.016 0.182 0.053 0.071
H18 2.430 1.442 -0.315 -0.053 0.048 0.004
H19 2.287 0.692 1.287 -0.048 0.021 0.011
H20 0.653 0.792 -2.074 -0.003 -0.003 -0.009
H21 -0.557 -1.108 -3.072 -0.005 0.009 -0.013
H22 -1.092 -3.452 -2.884 0.003 0.003 -0.030
H23 -0.885 -4.315 -1.481 -0.012 0.040 -0.018
H24 -0.005 -3.339 0.539 0.000 -0.026 0.020
H25 1.193 -1.425 1.534 -0.013 0.014 0.008
H26 -0.388 4.666 -0.059 -0.005 0.030 -0.006

Bond to hydrogen, length, relaxed length, force on H away from its neighbour:
C1–H15 1.088 1.088 0.119
C1–H16 1.088 1.088 -0.055
C1–H17 1.087 1.087 -0.043
C5–H18 1.089 1.089 -0.017
C5–H19 1.089 1.089 -0.021
C7–H20 1.083 1.083 0.002
C8–H21 1.082 1.082 0.015
N10–H22 1.006 1.006 0.030
N10–H23 1.007 1.007 -0.045
C11–H24 1.082 1.082 0.032
C12–H25 1.082 1.082 0.002
O14–H26 0.960 0.960 0.027

## S[C@@H](c1ccccc1)c1cccs1

Energy above the relaxed shape: 2.042 eV

atom x y z Fx Fy Fz
S1 0.753 -0.377 2.610 -0.269 -0.875 -0.488
C2 0.216 0.558 1.125 2.422 2.710 2.703
C3 0.987 0.147 -0.013 3.999 1.376 -0.593
C4 0.616 -0.858 -0.775 -3.826 -5.041 -5.248
C5 1.278 -1.383 -1.973 2.370 5.109 4.623
C6 2.521 -0.749 -2.202 -0.114 -4.852 -4.239
C7 3.045 0.167 -1.407 0.435 3.328 2.981
C8 2.283 0.646 -0.315 0.418 1.307 1.019
C9 -1.181 0.578 0.907 -4.364 -0.049 1.082
C10 -2.179 -0.036 1.640 -1.852 -0.304 -1.358
C11 -3.543 0.259 1.023 0.297 -5.149 6.334
C12 -3.538 1.079 0.071 1.007 4.636 -4.452
S13 -1.923 1.664 -0.246 0.406 -0.210 -0.576
H14 0.588 -1.589 1.991 0.144 0.572 0.509
H15 0.558 1.616 1.459 -0.469 -1.400 -0.691
H16 -0.442 -1.295 -0.755 1.405 0.675 0.793
H17 0.918 -2.126 -2.539 -1.368 -2.423 -1.814
H18 3.197 -1.179 -3.056 -1.423 1.005 1.433
H19 4.015 0.622 -1.619 -0.340 -0.252 0.170
H20 2.665 1.466 0.374 -0.248 -1.102 -1.094
H21 -2.105 -0.761 2.480 0.329 0.807 -0.863
H22 -4.472 -0.222 1.431 1.082 0.521 -0.413
H23 -4.316 1.567 -0.505 -0.043 -0.389 0.179

Bond to hydrogen, length, relaxed length, force on H away from its neighbour:
S1–H14 1.371 1.339 -0.753
C2–H15 1.161 1.093 -1.613
C4–H16 1.145 1.083 -1.542
C5–H17 1.001 1.080 3.316
C6–H18 1.171 1.081 -2.236
C7–H19 1.092 1.081 -0.440
C8–H20 1.137 1.083 -1.541
C10–H21 1.112 1.079 -1.156
C11–H22 1.123 1.079 -1.268
C12–H23 1.084 1.077 -0.239

## C[S@@](=O)C[C@@H](Cl)Br

Energy above the relaxed shape: 1.564 eV

atom x y z Fx Fy Fz
C1 0.186 -0.830 1.945 1.958 0.476 -0.887
S2 0.950 0.096 0.551 0.446 1.783 3.290
O3 1.874 -0.814 -0.082 0.866 -1.474 -1.302
C4 -0.492 0.274 -0.399 -4.102 -1.060 1.123
C5 -0.107 0.797 -1.783 -5.744 -0.214 1.847
Cl6 -1.585 0.686 -2.894 0.945 -0.147 0.588
Br7 0.488 2.469 -1.687 1.116 3.780 0.156
H8 0.962 -1.100 2.656 0.123 0.055 -0.226
H9 -0.233 -1.664 1.490 -0.629 -1.816 -0.648
H10 -0.561 -0.299 2.420 -1.469 1.411 0.932
H11 -1.287 1.032 0.281 2.370 -2.036 -2.282
H12 -0.998 -0.816 -0.412 0.902 2.428 -0.474
H13 0.646 0.309 -2.177 3.217 -3.186 -2.113

Bond to hydrogen, length, relaxed length, force on H away from its neighbour:
C1–H8 1.087 1.087 -0.074
C1–H9 1.038 1.088 1.996
C1–H10 1.032 1.090 2.218
C4–H11 1.292 1.090 -3.854
C4–H12 1.202 1.091 -2.577
C5–H13 0.980 1.084 4.908